Computed positions (Å) and forces (eV/Å, ±0.009), distorted molecules. Atoms in the order of the SMILES, hydrogens last

CC(=O)N[C@H]1C(=O)NC(=O)[C@@H]1C

Energy above the relaxed shape: 2.199 eV

atom x y z Fx Fy Fz
C1 -0.218 -3.461 0.382 -0.922 0.280 -4.967
C2 -0.383 -2.058 -0.154 0.029 2.048 -0.995
O3 -0.773 -1.760 -1.316 0.976 -0.854 3.106
N4 -0.023 -1.054 0.780 -1.036 1.396 -9.527
C5 -0.350 0.320 0.411 -1.402 2.011 0.469
C6 0.007 1.236 1.694 -5.903 -9.548 1.589
O7 -0.363 0.818 2.802 0.988 1.499 -0.844
N8 0.632 2.219 1.309 4.418 7.558 -0.136
C9 1.037 2.314 -0.023 -3.539 -4.009 0.056
O10 1.628 3.157 -0.535 2.545 3.550 -1.242
C11 0.402 1.109 -0.718 3.794 -4.511 2.332
C12 -0.283 1.380 -1.950 -2.125 1.269 -0.838
H13 -1.229 -3.818 0.438 -0.299 -0.573 0.554
H14 0.355 -3.503 1.216 1.382 -0.295 2.595
H15 0.265 -4.015 -0.488 -0.516 0.435 1.300
H16 0.030 -1.268 1.650 0.370 -1.468 6.964
H17 -1.479 0.428 0.138 1.695 -0.279 0.840
H18 0.885 2.941 1.978 0.176 -0.068 -0.208
H19 1.323 0.361 -0.900 -1.510 1.680 0.031
H20 -1.159 2.019 -1.726 0.175 -0.226 -0.252
H21 0.345 1.951 -2.576 0.711 0.704 -0.893
H22 -0.636 0.527 -2.494 -0.007 -0.600 0.066

N/C=C\OCc1ccc([N+](=O)[O-])cc1

Energy above the relaxed shape: 1.586 eV

atom x y z Fx Fy Fz
N1 -1.122 -0.477 -3.312 0.818 1.943 -5.709
C2 -1.805 -1.169 -2.422 2.989 -3.773 4.668
C3 -1.144 -1.896 -1.419 -0.883 1.454 -2.316
O4 0.276 -1.965 -1.409 -2.798 0.537 -2.404
C5 0.740 -1.931 -0.148 4.070 2.389 0.352
C6 0.709 -0.546 0.544 -1.265 -0.301 -3.079
C7 0.885 -0.394 1.850 1.486 -4.731 3.090
C8 0.829 0.756 2.545 0.011 1.386 0.994
C9 0.538 1.857 1.842 -1.245 2.145 -2.421
N10 0.380 3.204 2.459 2.540 -2.765 1.983
O11 0.215 4.157 1.792 -1.195 2.257 -2.126
O12 0.694 3.243 3.645 -0.547 -0.043 0.655
C13 0.326 1.793 0.453 -0.535 2.129 1.043
C14 0.387 0.617 -0.175 -0.022 -2.376 -3.261
H15 -1.676 -0.390 -4.245 1.594 0.050 2.290
H16 -0.146 -0.770 -3.537 -1.360 0.220 0.652
H17 -2.831 -1.223 -2.469 -2.034 0.102 -0.073
H18 -1.703 -2.472 -0.702 0.217 -0.119 0.265
H19 0.286 -2.670 0.376 -1.394 -2.015 2.318
H20 1.824 -2.209 -0.255 -0.764 0.157 0.383
H21 1.135 -1.354 2.419 -0.374 1.412 -0.568
H22 0.995 0.902 3.571 0.198 -0.443 1.220
H23 0.027 2.681 -0.082 0.141 0.099 0.089
H24 0.173 0.528 -1.304 0.352 0.283 1.954